Relaxed molecules, calculated positions (Å). Atoms in the order of the SMILES, hydrogens last

**CCC[C@@H](O)C(=O)O**

C1: at (0.507, -1.980, 1.458)
C2: at (0.396, -1.024, 0.279)
C3: at (0.230, 0.418, 0.737)
C4: at (0.171, 1.418, -0.414)
O5: at (1.389, 1.451, -1.114)
C6: at (-0.946, 1.088, -1.377)
O7: at (-0.774, 0.853, -2.547)
O8: at (-2.153, 1.087, -0.793)
H9: at (1.366, -1.730, 2.080)
H10: at (-0.383, -1.930, 2.086)
H11: at (0.623, -3.009, 1.123)
H12: at (-0.455, -1.313, -0.344)
H13: at (1.285, -1.098, -0.348)
H14: at (1.076, 0.706, 1.363)
H15: at (-0.675, 0.522, 1.338)
H16: at (-0.046, 2.411, -0.009)
H17: at (1.185, 1.257, -2.037)
H18: at (-2.796, 0.877, -1.482)

**C#C/C=C\C=O**

C1: at (-2.048, -0.981, -0.789)
C2: at (-0.868, -0.896, -0.547)
C3: at (0.532, -0.855, -0.288)
C4: at (1.174, 0.182, 0.282)
C5: at (0.488, 1.407, 0.710)
O6: at (1.069, 2.336, 1.227)
H7: at (-3.087, -1.042, -0.998)
H8: at (1.094, -1.732, -0.580)
H9: at (2.242, 0.142, 0.446)
H10: at (-0.598, 1.440, 0.535)

**ClC[C@@H]1O[C@H]1c1cccs1**

Cl1: at (0.488, -3.621, 1.246)
C2: at (1.439, -2.702, 0.052)
C3: at (0.675, -1.491, -0.379)
O4: at (1.465, -0.500, -1.038)
C5: at (0.911, -0.186, 0.246)
C6: at (-0.122, 0.866, 0.244)
C7: at (-0.737, 1.425, -0.840)
C8: at (-1.709, 2.396, -0.473)
C9: at (-1.807, 2.551, 0.880)
S10: at (-0.721, 1.524, 1.714)
H11: at (2.380, -2.416, 0.515)
H12: at (1.632, -3.364, -0.788)
H13: at (-0.299, -1.665, -0.825)
H14: at (1.642, -0.145, 1.048)
H15: at (-0.483, 1.156, -1.853)
H16: at (-2.303, 2.956, -1.179)
H17: at (-2.452, 3.214, 1.430)

**O=C=C/C=C/Cl**

O1: at (2.278, 2.152, -0.551)
C2: at (1.363, 1.442, -0.599)
C3: at (0.321, 0.633, -0.658)
C4: at (-0.021, -0.265, 0.433)
C5: at (-1.072, -1.085, 0.387)
Cl6: at (-1.461, -2.142, 1.691)
H7: at (-0.265, 0.677, -1.564)
H8: at (0.608, -0.261, 1.312)
H9: at (-1.749, -1.151, -0.451)

**C=CC(=C)/C=C\c1ccc(C(F)(F)F)cc1**

C1: at (0.274, -1.616, -3.792)
C2: at (0.038, -0.333, -3.498)
C3: at (0.688, 0.401, -2.411)
C4: at (0.310, 1.653, -2.110)
C5: at (1.801, -0.255, -1.691)
C6: at (1.879, -0.494, -0.374)
C7: at (0.839, -0.251, 0.640)
C8: at (-0.520, -0.463, 0.379)
C9: at (-1.470, -0.237, 1.361)
C10: at (-1.076, 0.200, 2.623)
C11: at (-2.123, 0.486, 3.655)
F12: at (-3.080, -0.450, 3.665)
F13: at (-2.736, 1.657, 3.425)
F14: at (-1.615, 0.548, 4.890)
C15: at (0.270, 0.395, 2.907)
C16: at (1.217, 0.160, 1.919)
H17: at (-0.242, -2.104, -4.605)
H18: at (0.980, -2.204, -3.222)
H19: at (-0.685, 0.227, -4.081)
H20: at (-0.488, 2.136, -2.658)
H21: at (0.787, 2.206, -1.315)
H22: at (2.645, -0.548, -2.305)
H23: at (2.807, -0.906, 0.005)
H24: at (-0.827, -0.817, -0.594)
H25: at (-2.516, -0.410, 1.153)
H26: at (0.574, 0.720, 3.890)
H27: at (2.267, 0.302, 2.141)

**Oc1cc([C@@H]2CO2)ccn1**

O1: at (1.914, -2.566, -1.144)
C2: at (1.068, -1.804, -0.422)
C3: at (0.632, -0.599, -0.975)
C4: at (-0.233, 0.178, -0.227)
C5: at (-0.701, 1.483, -0.752)
C6: at (-0.617, 2.696, 0.069)
O7: at (-1.865, 2.039, -0.141)
C8: at (-0.638, -0.284, 1.030)
C9: at (-0.145, -1.495, 1.471)
N10: at (0.703, -2.257, 0.763)
H11: at (2.087, -3.349, -0.610)
H12: at (0.970, -0.303, -1.957)
H13: at (-0.664, 1.597, -1.828)
H14: at (-0.219, 2.611, 1.074)
H15: at (-0.517, 3.659, -0.413)
H16: at (-1.337, 0.285, 1.625)
H17: at (-0.438, -1.892, 2.434)

**O=C(O)CC(=O)CB(O)O**

O1: at (-0.396, 1.381, 1.212)
C2: at (-1.161, 0.452, 1.151)
O3: at (-2.488, 0.613, 1.036)
C4: at (-0.771, -0.998, 1.215)
C5: at (0.233, -1.456, 0.157)
O6: at (0.125, -2.569, -0.300)
C7: at (1.330, -0.519, -0.250)
B8: at (0.828, 0.576, -1.279)
O9: at (-0.423, 0.453, -1.795)
O10: at (1.607, 1.609, -1.708)
H11: at (-2.644, 1.565, 1.008)
H12: at (-1.642, -1.643, 1.158)
H13: at (-0.286, -1.146, 2.184)
H14: at (2.117, -1.116, -0.711)
H15: at (1.736, -0.005, 0.624)
H16: at (-0.629, 1.153, -2.417)
H17: at (2.465, 1.648, -1.286)

**C=C(/C=C\S)S(C)(=O)=O**

C1: at (-1.050, -0.268, 1.577)
C2: at (-0.113, 0.213, 0.754)
C3: at (-0.257, 1.265, -0.250)
C4: at (-1.329, 1.449, -1.036)
S5: at (-2.793, 0.490, -0.984)
S6: at (1.518, -0.478, 0.888)
C7: at (1.686, -1.380, -0.621)
O8: at (2.450, 0.612, 0.854)
O9: at (1.536, -1.415, 1.971)
H10: at (-0.808, -1.066, 2.263)
H11: at (-2.044, 0.156, 1.599)
H12: at (0.594, 1.919, -0.387)
H13: at (-1.324, 2.254, -1.756)
H14: at (-3.263, 0.911, -2.161)
H15: at (1.566, -0.697, -1.457)
H16: at (2.692, -1.796, -0.609)
H17: at (0.942, -2.171, -0.644)